**Conformers, computed (isolated molecules, atoms numbered as in the SMILES, hydrogens last, ±0.1 kcal/mol)**

c1[nH]nnc1COCO[C@H]1CCCCSC1:

| conformer | shape | ΔE (kcal/mol) |
| --- | --- | --- |
| 1 | N4-C5-C6-O7 -71°; C5-C6-O7-C8 -75°; C6-O7-C8-O9 75°; O7-C8-O9-C10 84°; C8-O9-C10-C11 170° | 0.00 |
| 2 | N4-C5-C6-O7 -91°; C5-C6-O7-C8 -54°; C6-O7-C8-O9 -54°; O7-C8-O9-C10 -70°; C8-O9-C10-C11 150° | 0.55 |
| 3 | N4-C5-C6-O7 -94°; C5-C6-O7-C8 -175°; C6-O7-C8-O9 73°; O7-C8-O9-C10 75°; C8-O9-C10-C11 150° | 1.27 |
| 4 | N4-C5-C6-O7 99°; C5-C6-O7-C8 173°; C6-O7-C8-O9 -69°; O7-C8-O9-C10 -70°; C8-O9-C10-C11 146° | 1.43 |
| 5 | N4-C5-C6-O7 -86°; C5-C6-O7-C8 -97°; C6-O7-C8-O9 69°; O7-C8-O9-C10 58°; C8-O9-C10-C11 55° | 1.98 |

c1[nH]nnc1CS[C@H]1CCC[C@H]2CCC[C@@H]2CC1:

| conformer | shape | ΔE (kcal/mol) |
| --- | --- | --- |
| 1 | N4-C5-C6-S7 -105°; C5-C6-S7-C8 59°; C6-S7-C8-C9 63° | 0.00 |
| 2 | N4-C5-C6-S7 -109°; C5-C6-S7-C8 56°; C6-S7-C8-C9 64° | 0.39 |
| 3 | N4-C5-C6-S7 100°; C5-C6-S7-C8 -60°; C6-S7-C8-C9 175° | 0.55 |
| 4 | N4-C5-C6-S7 -104°; C5-C6-S7-C8 52°; C6-S7-C8-C9 62° | 1.07 |
| 5 | N4-C5-C6-S7 112°; C5-C6-S7-C8 -60°; C6-S7-C8-C9 164° | 1.25 |

c1[nH]nnc1CS[C@H]1CCC[C@@H]2CCC[C@H]2CC1:

| conformer | shape | ΔE (kcal/mol) |
| --- | --- | --- |
| 1 | N4-C5-C6-S7 104°; C5-C6-S7-C8 -56°; C6-S7-C8-C9 164° | 0.00 |
| 2 | N4-C5-C6-S7 -99°; C5-C6-S7-C8 54°; C6-S7-C8-C9 65° | 0.66 |
| 3 | N4-C5-C6-S7 147°; C5-C6-S7-C8 -88°; C6-S7-C8-C9 56° | 0.80 |
| 4 | N4-C5-C6-S7 -99°; C5-C6-S7-C8 56°; C6-S7-C8-C9 61° | 0.83 |
| 5 | N4-C5-C6-S7 -73°; C5-C6-S7-C8 -57°; C6-S7-C8-C9 165° | 2.26 |

c1[nH]nnc1CS[C@H]1CCC[C@@H]2CCC[C@@H]2CC1:

| conformer | shape | ΔE (kcal/mol) |
| --- | --- | --- |
| 1 | N4-C5-C6-S7 -136°; C5-C6-S7-C8 60°; C6-S7-C8-C9 68° | 0.00 |
| 2 | N4-C5-C6-S7 -104°; C5-C6-S7-C8 66°; C6-S7-C8-C9 72° | 0.29 |
| 3 | N4-C5-C6-S7 -102°; C5-C6-S7-C8 55°; C6-S7-C8-C9 61° | 0.43 |
| 4 | N4-C5-C6-S7 -84°; C5-C6-S7-C8 -58°; C6-S7-C8-C9 171° | 1.90 |

c1[nH]nnc1/N=N/[C@]12CCCC[C@H]1CCCO2:

| conformer | shape | ΔE (kcal/mol) |
| --- | --- | --- |
| 1 | N4-C5-N6-N7 -9°; N6-N7-C8-C9 64°; N7 on C8 equatorial; O17 on C8 axial; C14 on C13 equatorial; N7 on C8 axial; C9 on C8 equatorial; C12 on C13 axial | 0.00 |
| 2 | N4-C5-N6-N7 4°; N6-N7-C8-C9 -96°; N7 on C8 equatorial; O17 on C8 axial; C14 on C13 equatorial; N7 on C8 axial; C9 on C8 equatorial; C12 on C13 axial | 0.91 |
| 3 | N4-C5-N6-N7 175°; N6-N7-C8-C9 -177°; N7 on C8 axial; O17 on C8 equatorial; C14 on C13 axial; N7 on C8 equatorial; C9 on C8 axial; C12 on C13 equatorial | 3.12 |
| 4 | N4-C5-N6-N7 1°; N6-N7-C8-C9 -120°; N7 on C8 axial; O17 on C8 equatorial; C14 on C13 axial; N7 on C8 equatorial; C9 on C8 axial; C12 on C13 equatorial | 3.82 |

c1[nH]nnc1/N=N/[C@]12CCCC[C@@H]1CCCO2:

| conformer | shape | ΔE (kcal/mol) |
| --- | --- | --- |
| 1 | N4-C5-N6-N7 177°; N6-N7-C8-C9 -100°; N7 on C8 axial; O17 on C8 equatorial; C14 on C13 equatorial; N7 on C8 axial; C9 on C8 equatorial; C12 on C13 equatorial | 0.00 |
| 2 | N4-C5-N6-N7 1°; N6-N7-C8-C9 -96°; N7 on C8 axial; O17 on C8 equatorial; C14 on C13 equatorial; N7 on C8 axial; C9 on C8 equatorial; C12 on C13 equatorial | 0.74 |
| 3 | N4-C5-N6-N7 175°; N6-N7-C8-C9 -124° | 3.95 |
| 4 | N4-C5-N6-N7 8°; N6-N7-C8-C9 -115° | 4.73 |